Computed tautomeric equilibria (isolated molecules, 298.15 K, machine-learned potential, ±2 kJ/mol)

{"tautomer_a": "NC1=CCC(C(F)(F)F)C1O", "tautomer_b": "NC1CCC(C(F)(F)F)C1=O", "delta_h_a_to_b_kj_per_mol": -17.2, "delta_g_a_to_b_kj_per_mol": -18.1, "b_at_equilibrium": ">99"}
{"tautomer_a": "N=C1CCC(C(F)(F)F)C1O", "tautomer_b": "NC1CCC(C(F)(F)F)C1=O", "delta_h_a_to_b_kj_per_mol": -16.7, "delta_g_a_to_b_kj_per_mol": -17.7, "b_at_equilibrium": ">99"}
{"tautomer_a": "NC1=C(O)C(C(F)(F)F)CC1", "tautomer_b": "NC1CCC(C(F)(F)F)C1=O", "delta_h_a_to_b_kj_per_mol": -15.5, "delta_g_a_to_b_kj_per_mol": -15.3, "b_at_equilibrium": ">99"}
{"tautomer_a": "NC1CCC(C(F)(F)F)=C1O", "tautomer_b": "NC1CCC(C(F)(F)F)C1=O", "delta_h_a_to_b_kj_per_mol": -29.6, "delta_g_a_to_b_kj_per_mol": -30.9, "b_at_equilibrium": ">99"}